## Computed proton affinities (gas phase, 298.15 K, ±0.03 eV)

### CC(CCS)OS(C)(=O)=O

| ion formed | atom | proton affinity (eV) |
| --- | --- | --- |
| CC(CCS)OS(C)(=O)=[OH+] | O | 8.713 |
| CC(CC[SH2+])OS(C)(=O)=O | S | 8.695 |
| CC(CCS)[OH+]S(C)(=O)=O | O | 8.199 |

### CS(=O)(=O)c1cccc(C(=O)NCN)c1

| ion formed | atom | proton affinity (eV) |
| --- | --- | --- |
| CS(=O)(=O)c1cccc(C(=O)NC[NH3+])c1 | N | 9.531 |
| CS(=O)(=O)c1cccc(C(=[OH+])NCN)c1 | O | 9.485 |
| CS(=O)(=[OH+])c1cccc(C(=O)NCN)c1 | O | 8.564 |

### COC(=O)N1CC(C(F)(F)F)CCC1C(F)F

| ion formed | atom | proton affinity (eV) |
| --- | --- | --- |
| COC(=[OH+])N1CC(C(F)(F)F)CCC1C(F)F | O | 8.835 |
| C[OH+]C(=O)N1CC(C(F)(F)F)CCC1C(F)F | O | 7.958 |